Conformers (calculated, isolated molecules, atoms numbered as in the SMILES, hydrogens last, machine-learned potential, ±0.1 kcal/mol)

C#CC/C(O)=C/c1ccccc1:

conformer: shape, ΔE (kcal/mol)
1: C2-C3-C4-O5 179°; C3-C4-O5-H16 174°; C4-C6-C7-C8 137°, 0.00
2: C2-C3-C4-O5 45°; C3-C4-O5-H16 -22°; C4-C6-C7-C8 -176°, 0.81
3: C2-C3-C4-O5 66°; C3-C4-O5-H16 -171°; C4-C6-C7-C8 42°, 1.27
4: C2-C3-C4-O5 179°; C3-C4-O5-H16 -3°; C4-C6-C7-C8 2°, 2.58

C#CC/C=C(/O)CC=O:

1: C2-C3-C4-C5 -66°; C4-C5-O6-H14 -154°; C4-C5-C7-C8 123°; C5-C7-C8-O9 52°; hydrogen bond O6-H···O9 1.97 Å, 0.00
2: C2-C3-C4-C5 98°; C4-C5-O6-H14 144°; C4-C5-C7-C8 -136°; C5-C7-C8-O9 -16°; hydrogen bond O6-H···O9 1.91 Å, 0.08
3: C2-C3-C4-C5 93°; C4-C5-O6-H14 -145°; C4-C5-C7-C8 136°; C5-C7-C8-O9 16°; hydrogen bond O6-H···O9 1.93 Å, 0.19
4: C2-C3-C4-C5 110°; C4-C5-O6-H14 -144°; C4-C5-C7-C8 136°; C5-C7-C8-O9 15°; hydrogen bond O6-H···O9 1.93 Å, 0.21
5: C2-C3-C4-C5 112°; C4-C5-O6-H14 -2°; C4-C5-C7-C8 91°; C5-C7-C8-O9 -127°, 0.23

C#CC/C=C(\O)CC=O:

1: C2-C3-C4-C5 29°; C4-C5-O6-H14 -10°; C4-C5-C7-C8 108°; C5-C7-C8-O9 -137°, 0.00
2: C2-C3-C4-C5 132°; C4-C5-O6-H14 -146°; C4-C5-C7-C8 134°; C5-C7-C8-O9 21°; hydrogen bond O6-H···O9 1.93 Å, 0.05
3: C2-C3-C4-C5 -14°; C4-C5-O6-H14 4°; C4-C5-C7-C8 111°; C5-C7-C8-O9 -137°, 0.09
4: C2-C3-C4-C5 123°; C4-C5-O6-H14 148°; C4-C5-C7-C8 -134°; C5-C7-C8-O9 -22°; hydrogen bond O6-H···O9 1.93 Å, 0.19
5: C2-C3-C4-C5 -31°; C4-C5-O6-H14 11°; C4-C5-C7-C8 115°; C5-C7-C8-O9 142°, 0.40

C#CC/C=C(/O)CCN:

1: C2-C3-C4-C5 -111°; C4-C5-O6-H14 167°; C4-C5-C7-C8 -131°; C5-C7-C8-N9 -68°; C7-C8-N9-H19 169°; hydrogen bond O6-H···N9 1.86 Å, 0.00
2: C2-C3-C4-C5 -122°; C4-C5-O6-H14 -4°; C4-C5-C7-C8 96°; C5-C7-C8-N9 -69°; C7-C8-N9-H19 -177°, 1.69
3: C2-C3-C4-C5 -107°; C4-C5-O6-H14 -2°; C4-C5-C7-C8 100°; C5-C7-C8-N9 -66°; C7-C8-N9-H19 55°, 1.80
4: C2-C3-C4-C5 112°; C4-C5-O6-H14 -1°; C4-C5-C7-C8 103°; C5-C7-C8-N9 -65°; C7-C8-N9-H19 -178°, 2.02

C#CC/C=C(/O)CN:

1: C2-C3-C4-C5 -110°; C4-C5-O6-H13 -164°; C4-C5-C7-N8 144°; C5-C7-N8-H16 -79°; hydrogen bond O6-H···N8 2.01 Å, 0.00
2: C2-C3-C4-C5 109°; C4-C5-O6-H13 -164°; C4-C5-C7-N8 144°; C5-C7-N8-H16 161°; hydrogen bond O6-H···N8 2.02 Å, 0.15
3: C2-C3-C4-C5 116°; C4-C5-O6-H13 3°; C4-C5-C7-N8 -114°; C5-C7-N8-H16 59°, 2.02
4: C2-C3-C4-C5 114°; C4-C5-O6-H13 -1°; C4-C5-C7-N8 117°; C5-C7-N8-H16 -60°, 2.18
5: C2-C3-C4-C5 -128°; C4-C5-O6-H13 -6°; C4-C5-C7-N8 118°; C5-C7-N8-H16 175°, 3.36

C#CC/C=C(\O)CN:

1: C2-C3-C4-C5 131°; C4-C5-O6-H13 -162°; C4-C5-C7-N8 140°; C5-C7-N8-H16 -78°; hydrogen bond O6-H···N8 2.07 Å, 0.00
2: C2-C3-C4-C5 -121°; C4-C5-O6-H13 -164°; C4-C5-C7-N8 142°; C5-C7-N8-H16 -79°; hydrogen bond O6-H···N8 2.06 Å, 0.20
3: C2-C3-C4-C5 32°; C4-C5-O6-H13 -12°; C4-C5-C7-N8 118°; C5-C7-N8-H16 57°, 1.50
4: C2-C3-C4-C5 -23°; C4-C5-O6-H13 7°; C4-C5-C7-N8 119°; C5-C7-N8-H16 57°, 1.63
5: C2-C3-C4-C5 -125°; C4-C5-O6-H13 176°; C4-C5-C7-N8 -1°; C5-C7-N8-H16 60°, 4.28